Calculated forces (kJ/mol/Å, ±0.9) and positions (Å), distorted molecules. Atoms in the order of the SMILES, hydrogens last

CC(C)(C)[C@@H]1CC[C@@H](Br)C1=O

Energy above the relaxed shape: 906.1 kJ/mol

26
forces, positions
C -456.4 366.0 26.0 -1.466 -0.674 1.123
C 295.8 -76.2 -231.4 -0.549 -1.034 0.118
C 148.2 -625.4 290.6 -1.290 -1.621 -1.024
C -893.5 383.1 614.5 0.502 -2.143 0.677
C 624.7 -723.7 126.5 0.214 0.215 -0.517
C 53.3 180.0 -259.8 1.341 0.598 0.536
C 548.0 -308.1 -17.8 1.581 2.122 0.013
C 160.7 -523.7 450.1 0.272 2.700 -0.341
Br -34.0 507.7 -392.0 0.183 3.929 -1.506
C 3208.8 -144.8 1329.5 -0.428 1.360 -0.954
O -3759.5 504.0 -1403.6 -1.345 1.522 -1.252
H 144.3 -217.0 157.8 -2.281 0.091 0.548
H -69.9 -66.6 7.5 -1.967 -1.515 1.540
H 108.1 38.2 66.5 -1.225 -0.054 1.954
H 166.0 126.5 24.8 -1.980 -2.561 -0.786
H -400.1 439.3 -293.8 -1.997 -1.083 -1.370
H 57.7 -34.3 -167.4 -0.554 -1.982 -1.673
H 18.0 -116.0 -14.8 0.882 -1.628 1.573
H 704.6 -223.6 -677.9 1.107 -2.379 0.043
H 84.5 70.9 66.3 -0.187 -3.022 0.809
H -136.0 101.8 158.8 0.844 -0.253 -1.430
H 19.6 -49.1 120.3 0.809 0.727 1.450
H -276.1 146.2 5.1 2.370 -0.037 0.556
H -137.1 113.4 27.2 2.426 2.455 0.661
H -217.7 90.9 70.7 2.349 1.868 -0.872
H 37.9 40.2 -83.7 -0.332 2.808 0.601

CC(=O)O/C=C\C=C\C(F)(F)F

Energy above the relaxed shape: 35.1 kJ/mol

19
forces, positions
C -103.4 196.4 381.0 0.612 -0.345 -3.619
C -18.2 15.5 -157.8 1.332 -0.918 -2.393
O 30.7 -24.0 31.2 2.298 -1.619 -2.457
O 30.8 -25.6 78.4 0.740 -0.519 -1.245
C -108.0 70.0 -111.5 1.325 -0.998 -0.062
C -61.3 11.4 87.3 0.792 -0.647 1.096
C 104.8 -6.8 -65.4 -0.397 0.199 1.284
C 21.4 -37.1 -166.8 -0.848 0.553 2.489
C -195.9 227.8 1.4 -1.994 1.406 2.631
F 14.2 -56.7 -42.2 -1.721 2.523 3.368
F 4.6 -20.9 -16.8 -3.003 0.814 3.284
F 49.2 -54.2 91.2 -2.505 1.868 1.446
H 87.2 -86.0 -194.6 1.065 -0.619 -4.493
H 34.3 5.9 -49.5 -0.449 -0.608 -3.496
H -18.9 -113.1 -38.5 0.680 0.777 -3.473
H 66.0 -37.8 -12.6 2.142 -1.655 -0.192
H -8.3 10.1 12.7 1.278 -1.073 1.964
H -1.9 -19.1 38.3 -0.838 0.615 0.376
H 72.6 -55.6 134.2 -0.448 0.203 3.381

COc1ccc(C/C(O)=C\CN)cc1

Energy above the relaxed shape: 51.3 kJ/mol

29
forces, positions
C 0.5 -0.5 -1.8 3.592 -2.753 -0.542
O -4.5 1.0 0.2 2.243 -3.020 -0.866
C 6.4 -1.9 -0.6 1.309 -2.184 -0.337
C -4.4 3.4 1.4 1.596 -1.117 0.506
C 6.5 -4.4 -3.5 0.551 -0.324 0.986
C 8.4 12.2 15.7 -0.770 -0.574 0.641
C 107.5 176.9 249.1 -1.882 0.327 1.123
C 9.2 16.1 12.4 -2.382 1.218 0.025
O -1.9 -3.6 1.7 -3.375 0.592 -0.684
C 3.3 1.3 0.0 -1.916 2.432 -0.289
C -0.2 0.6 0.6 -0.759 3.106 0.388
N 0.6 2.1 -3.0 0.528 2.982 -0.307
C -4.2 4.8 2.6 -1.038 -1.656 -0.205
C -2.0 -2.8 -2.3 -0.016 -2.452 -0.689
H 0.9 0.6 -0.4 3.887 -1.756 -0.873
H 0.0 -0.1 0.3 4.180 -3.497 -1.069
H 0.1 0.1 2.1 3.768 -2.844 0.531
H 0.2 -0.2 -0.3 2.609 -0.891 0.802
H -1.6 -0.1 0.9 0.787 0.506 1.640
H 4.0 8.4 14.2 -2.724 -0.269 1.477
H -129.3 -215.1 -291.7 -1.457 1.046 2.125
H 1.8 -1.3 3.1 -3.616 1.147 -1.431
H -0.4 -0.6 1.1 -2.349 2.941 -1.146
H -0.4 2.2 -1.2 -0.965 4.170 0.502
H -0.7 1.8 -4.2 -0.628 2.710 1.395
H -0.1 -1.2 0.6 0.707 2.003 -0.498
H 0.4 -0.7 1.6 0.470 3.436 -1.210
H -0.5 -0.9 -0.5 -2.060 -1.866 -0.490
H 0.5 1.8 1.6 -0.219 -3.289 -1.342

CO[C@@](O)([SiH3])C[C@H]1CO1

Energy above the relaxed shape: 356.6 kJ/mol

21
forces, positions
C -468.6 55.7 -140.2 -2.074 0.574 -0.724
O 359.6 -221.4 57.8 -1.052 -0.205 -0.430
C -967.2 372.6 251.1 0.069 0.391 0.351
O 402.9 -89.3 -260.3 0.424 1.577 -0.169
Si -214.2 -162.1 41.7 -0.773 1.010 2.038
C 686.4 -697.5 -48.6 0.892 -0.596 0.720
C 9.7 -246.1 836.7 1.846 -1.111 -0.535
C -641.5 -714.0 -698.4 1.426 -1.209 -1.814
O 321.8 699.6 -145.9 2.228 -0.258 -1.469
H -0.8 32.3 26.4 -1.801 1.519 -1.186
H 136.8 84.2 137.9 -2.753 0.032 -1.529
H 83.1 31.5 -80.9 -2.796 0.694 0.152
H -89.0 222.3 4.2 1.182 1.173 -0.724
H 113.0 92.0 -69.2 -1.792 -0.089 2.628
H 54.6 29.1 21.3 0.202 1.169 3.094
H 38.2 19.9 -6.8 -1.674 2.170 1.876
H -82.6 -4.0 -21.2 1.682 -0.287 1.446
H 41.8 227.1 -55.8 0.430 -1.611 1.092
H -40.5 11.6 -14.1 2.659 -1.749 -0.155
H -61.4 172.6 119.9 1.866 -2.067 -2.493
H 317.9 84.1 44.2 0.215 -1.162 -2.040

CCc1cccc(OP(=O)(O)O)c1

Energy above the relaxed shape: 140.2 kJ/mol

24
forces, positions
C 0.7 -0.4 2.7 2.704 1.890 -0.823
C 1.9 3.8 0.3 2.423 0.868 0.278
C -4.1 -0.4 0.7 1.341 -0.097 -0.120
C 99.5 -4.8 -0.9 1.651 -1.336 -0.677
C 523.5 -23.0 -4.3 0.644 -2.204 -1.086
C -901.3 -697.0 -323.2 -0.531 -1.717 -0.879
C 13.2 465.9 213.8 -0.989 -0.614 -0.388
O 27.7 -54.8 -32.8 -2.338 -0.268 -0.301
P 1.0 0.5 10.8 -2.979 0.225 1.052
O -2.1 -4.2 -4.1 -2.442 1.437 1.657
O 1.1 1.1 -0.9 -2.893 -1.067 1.952
O 5.2 -2.3 -1.4 -4.496 0.301 0.636
C 2.1 78.2 34.0 0.000 0.267 0.020
H 0.3 0.4 0.0 3.486 2.586 -0.521
H -0.7 0.5 0.1 1.806 2.464 -1.052
H 0.5 -0.9 -1.8 3.023 1.392 -1.737
H 0.5 -0.8 -1.3 2.128 1.387 1.191
H 0.1 0.1 0.3 3.335 0.314 0.505
H 8.9 8.1 4.1 2.688 -1.623 -0.790
H -36.6 5.9 2.2 0.897 -3.163 -1.513
H 250.2 213.8 97.9 -1.493 -2.505 -1.242
H -0.7 -0.2 -0.1 -2.742 -0.837 2.872
H -0.8 2.1 0.1 -4.788 1.213 0.578
H 9.9 8.6 4.3 -0.276 1.220 0.449

C#CCN(C)C(=O)COC(F)(F)F

Energy above the relaxed shape: 48.9 kJ/mol

21
forces, positions
C -33.2 59.6 -92.5 -0.985 -3.005 2.673
C 68.0 -128.9 169.5 -1.288 -2.339 1.708
C -196.9 294.9 -42.2 -1.584 -1.593 0.544
N 108.6 -220.9 -24.0 -0.581 -0.567 0.235
C -260.6 9.0 -189.1 0.730 -1.119 -0.196
C -171.7 343.1 125.3 -0.878 0.705 0.351
O 164.0 -133.3 -92.4 -1.946 1.178 0.832
C 52.7 -144.2 -38.8 0.171 1.763 -0.053
O -41.9 -26.0 -19.5 0.498 1.511 -1.435
C -86.6 64.0 296.1 1.510 2.217 -1.966
F 30.9 -61.5 -254.2 1.624 1.942 -3.189
F 85.4 -38.5 14.0 2.649 1.972 -1.327
F -12.4 73.8 -23.7 1.304 3.522 -1.804
H 12.2 -23.4 42.3 -0.765 -3.602 3.508
H 6.1 -50.9 -57.6 -1.743 -2.210 -0.313
H 124.3 -97.1 -14.8 -2.547 -0.979 0.699
H 33.9 22.7 88.0 0.605 -1.468 -1.256
H 33.9 -111.4 91.6 0.964 -1.930 0.421
H 128.4 119.9 7.1 1.467 -0.392 -0.155
H -47.3 51.2 -3.8 -0.231 2.739 0.087
H 2.6 -2.0 18.4 1.083 1.660 0.533

NC(=O)N[C@@H](CF)C(=O)O

Energy above the relaxed shape: 154.8 kJ/mol

17
forces, positions
N -122.2 52.1 -113.4 -0.701 2.952 -0.167
C -323.4 329.7 6.2 -0.962 1.557 0.073
O 190.2 69.1 -55.2 -2.077 1.122 0.423
N 319.1 -343.4 34.7 0.108 0.862 -0.108
C -86.8 64.9 44.8 0.037 -0.556 0.287
C 113.2 -220.9 268.3 -0.666 -1.411 -0.759
F 84.0 -5.0 -112.2 0.089 -1.581 -1.852
C -217.5 -496.1 142.5 1.427 -1.019 0.605
O 405.5 412.8 -97.7 2.429 -0.472 0.573
O -1097.4 348.1 -127.0 1.488 -2.326 1.108
H 134.7 -59.6 26.2 -1.618 3.440 -0.307
H -125.4 -89.1 146.1 -0.030 3.221 -0.948
H -87.1 -18.7 -1.9 1.050 1.274 -0.110
H 58.7 38.9 -109.8 -0.559 -0.690 1.250
H -184.4 138.1 -50.0 -1.616 -1.114 -1.019
H 33.9 42.7 -61.0 -0.824 -2.391 -0.237
H 904.8 -263.6 59.4 2.273 -2.616 1.170

CN(C)/C=C\[C@@H](C=O)c1ccc(C(F)(F)F)cc1

Energy above the relaxed shape: 194.2 kJ/mol

32
forces, positions
C -85.4 -141.4 -238.3 1.005 1.454 3.460
N 309.1 199.7 255.4 0.630 -0.005 3.135
C -278.2 25.5 -89.0 0.854 -0.832 4.344
C -530.3 -178.2 -68.3 -0.576 -0.115 2.603
C -429.3 -166.7 243.4 -0.874 0.183 1.309
C 10.5 73.9 -368.6 0.119 0.628 0.422
C -352.5 -493.3 58.1 1.496 0.154 0.642
O 496.3 380.8 -30.7 2.459 0.763 0.590
C 202.8 347.1 -6.9 -0.236 0.224 -1.036
C -80.4 104.7 -76.3 0.107 1.111 -2.097
C 26.4 -171.4 111.6 -0.221 0.822 -3.428
C 5.1 103.5 104.5 -0.729 -0.479 -3.744
C -88.8 110.2 -139.8 -1.014 -0.839 -5.143
F 87.5 -176.3 0.9 -0.775 -2.077 -5.442
F -9.7 -7.4 51.4 -0.336 -0.079 -6.039
F -8.2 54.4 28.6 -2.324 -0.692 -5.456
C 200.5 408.0 118.1 -1.050 -1.370 -2.726
C -193.3 -533.8 -87.7 -0.765 -0.926 -1.379
H -66.8 11.6 78.4 0.448 1.864 4.267
H 54.9 -58.5 103.8 0.806 2.067 2.535
H 125.7 54.9 12.7 2.023 1.363 3.710
H 15.0 9.1 32.1 0.617 -1.861 4.063
H 11.5 -30.6 -54.9 0.198 -0.497 5.186
H 221.4 8.6 39.5 1.818 -0.738 4.689
H 171.2 105.1 -138.9 -1.443 -0.588 3.283
H 300.6 50.5 96.0 -2.025 0.029 0.938
H 2.2 148.7 29.3 0.184 1.677 0.323
H -14.9 -0.3 3.6 1.546 -0.956 0.759
H 1.1 -91.5 33.7 0.467 2.148 -1.942
H -0.5 39.8 -36.5 0.041 1.494 -4.210
H -102.0 -259.7 -26.5 -1.332 -2.311 -2.971
H -1.6 73.1 -38.8 -0.945 -1.705 -0.606